# Proton affinities of CC(C)(C)c1cccc(NC(=O)CBr)c1, computed (gas phase, 298.15 K, ±0.03 eV)

ion formed	atom	proton affinity (eV)
CC(C)(C)c1cccc(NC(=[OH+])CBr)c1	O	9.053